(AgF)5 clusters (from a machine-learned potential, ±0.5 kcal/mol), computed

isomer  shape      neighbours per atom  relative energy (kcal/mol)
A       flat       2.0                  0
B       compact    2.0                  14
C       flattened  2.8                  16
D       compact    2.2                  18

Isomer A (Å):
F -0.845 0.788 3.774
F -1.770 1.425 -2.809
Ag 0.335 -0.655 2.890
F -2.887 2.895 0.877
F 1.462 -2.042 1.861
Ag -0.478 -0.168 -2.586
Ag -2.374 2.222 -1.005
Ag 1.196 -1.955 -0.183
F 0.812 -1.730 -2.197
Ag -1.905 1.888 2.386

Neighbours:
Ag: 5 with 2 F
F: 5 with 2 Ag

Isomer B (Å):
10
Ag5F5
F      -0.610     -2.543     -0.718
F       2.676      1.962      0.588
F       0.287      0.670     -1.511
F       3.060     -1.160     -2.173
F      -1.506      1.320      0.776
Ag     -1.421      1.928     -1.466
Ag      1.197     -1.909     -1.597
Ag      2.950      0.486     -0.890
Ag      0.631      1.695      0.848
Ag     -1.132     -0.726      0.147

Neighbours:
Ag: 5 with 2 F
F: 3 with 2 Ag, 1 with 1 Ag, 1 with 3 Ag

Isomer C (Å):
atom,x,y,z
F,-1.049,-2.664,-1.416
F,1.606,2.011,0.467
F,-0.132,0.522,-1.318
F,2.679,-0.938,-2.306
F,-1.559,0.559,1.206
Ag,-0.673,2.321,-0.107
Ag,0.806,-1.837,-1.968
Ag,2.347,0.776,-1.143
Ag,0.656,0.005,1.026
Ag,-1.684,-1.080,-0.195

Neighbours:
Ag: 4 with 3 F, 1 with 2 F
F: 2 with 2 Ag, 2 with 3 Ag, 1 with 4 Ag

* * *

(LiF)8 clusters (from a machine-learned potential, ±0.5 kcal/mol)

isomer,shape,neighbours per atom,relative energy (kcal/mol)
A,compact,3.0,0
B,long,3.5,2
C,compact,3.0,5
D,compact,3.5,9
E,compact,3.1,10
F,compact,3.1,14
G,compact,3.0,15

Isomer A (Å):
atom,x,y,z
F,-0.067,-0.590,-1.881
Li,-2.997,-0.146,0.161
F,0.433,-0.798,1.909
Li,1.825,-0.146,1.001
Li,0.643,-2.268,0.825
F,-2.937,-1.536,-0.944
Li,-2.470,-2.448,0.573
F,-2.709,-1.095,1.699
Li,-1.200,-0.136,1.802
F,-1.560,0.900,0.329
Li,-0.209,0.895,-0.806
Li,1.635,-0.601,-1.342
F,-0.818,-2.856,0.029
Li,-1.240,-1.832,-1.436
F,2.113,-1.655,0.006
F,1.529,0.945,-0.370

Neighbours:
F: 8 with 3 Li
Li: 8 with 3 F

Isomer B (Å):
F (-3.01, -0.75, -0.98); Li (0.74, -0.63, 0.73); F (-1.17, -0.34, -2.91); Li (-1.65, -1.64, -1.76); F (-0.40, -1.32, -0.50); Li (0.01, 0.23, -1.63); Li (0.65, 0.98, 2.64); F (-0.70, 0.38, 1.60); F (1.95, -0.08, 2.00); Li (2.27, 1.34, 0.94); F (1.06, 2.45, 1.68); Li (-2.43, 0.59, -2.03); F (-1.36, 1.40, -0.84); Li (-0.12, 1.85, 0.42); F (1.28, 0.82, -0.48); Li (-1.80, -0.17, 0.26)

Neighbours:
F: 4 with 3 Li, 4 with 4 Li
Li: 4 with 4 F, 4 with 3 F

Isomer C (Å):
16
Li8F8
Li     -0.624      1.558     -0.841
Li     -2.571     -0.325      0.889
F       0.833     -2.441     -0.495
Li      1.604      1.191      0.085
Li     -1.158     -1.468      2.516
F       0.247      2.146      0.699
Li      1.663     -1.878      1.076
F       2.334     -0.391      0.389
Li      1.417     -0.906     -1.151
F      -2.074     -2.019      0.990
Li     -0.541     -2.797      0.563
F      -1.742      0.202      2.472
F       0.334     -2.344      2.146
Li     -1.219      1.604      1.527
F       0.774      0.702     -1.510
F      -2.135      1.126     -0.025

Neighbours:
F: 8 with 3 Li
Li: 8 with 3 F

* * *

(LiNa)4 clusters (±0.05 eV)

| isomer | shape | relative energy (eV) |
| --- | --- | --- |
| A | round | 0.0 |
| B | round | 0.1 |
| C | round | 0.1 |
| D | round | 0.2 |

Isomer A (Å):
8
Li4Na4
Li     -1.953      0.287     -2.133
Li     -1.207      2.266     -0.093
Li     -1.063     -0.584      0.508
Li      0.850      0.628     -1.365
Na     -0.152     -2.364     -1.989
Na      1.221      1.276      1.762
Na     -0.489      2.951     -3.143
Na     -3.988      0.712      0.312

Isomer B (Å):
Na (-0.17, -1.86, -2.35); Li (-1.68, 0.62, 1.90); Na (-2.07, 1.35, -1.41); Li (-0.03, -0.19, -0.03); Li (0.50, 2.35, 0.58); Li (1.29, -0.08, 2.29); Na (-0.76, -2.63, 1.38); Na (2.75, 0.17, -0.77)

Isomer C (Å):
8
Li4Na4
Li     -0.093      0.131     -0.908
Li     -0.561      1.823      1.105
Li     -2.740      0.389     -0.355
Li     -0.830     -1.220      1.280
Na      1.893     -1.966     -0.640
Na     -1.425     -1.819     -2.520
Na      2.282      1.784     -0.789
Na     -1.079      2.150     -2.676